Proton affinities (computed, gas phase, 298.15 K, machine-learned potential, ±0.5 kcal/mol):

**CC(C)COC(=O)CC(C)(C)C**

ion formed	atom	proton affinity (kcal/mol)
CC(C)COC(=[OH+])CC(C)(C)C	O	205.7
CC(C)C[OH+]C(=O)CC(C)(C)C	O	188.5

**CC(C)(C)C1COC1=O**

ion formed	atom	proton affinity (kcal/mol)
CC(C)(C)C1COC1=[OH+]	O	195.4